Conformers, computed (gas phase, atoms numbered as in the SMILES, hydrogens last, machine-learned potential, ±0.1 kcal/mol):

O=C[C@@H]1[C@@H]([C@H](O)F)C[C@@H]2CC[C@H](C[C@@H]3Cc4cnnnc4C3)S[C@H]21

conformer: shape | energy above the lowest (kcal/mol)
1: O1-C2-C3-C4 -8°; C3-C4-C5-O6 -180°; C4-C5-O6-H29 172°; C11-C12-C13-C14 173°; C12-C13-C14-C15 -58°; C8 on C9 equatorial; C13 on C12 axial; C3 on C24 equatorial | 0.00
2: O1-C2-C3-C4 112°; C3-C4-C5-O6 -61°; C4-C5-O6-H29 175°; C11-C12-C13-C14 179°; C12-C13-C14-C15 -57°; C8 on C9 equatorial; C13 on C12 axial; C3 on C24 equatorial | 0.02
3: O1-C2-C3-C4 -7°; C3-C4-C5-O6 -180°; C4-C5-O6-H29 172°; C11-C12-C13-C14 57°; C12-C13-C14-C15 177°; C8 on C9 equatorial; C13 on C12 axial; C3 on C24 equatorial | 0.63
4: O1-C2-C3-C4 101°; C3-C4-C5-O6 59°; C4-C5-O6-H29 174°; C11-C12-C13-C14 57°; C12-C13-C14-C15 178°; C8 on C9 equatorial; C13 on C12 axial; C3 on C24 equatorial | 0.97
5: O1-C2-C3-C4 106°; C3-C4-C5-O6 59°; C4-C5-O6-H29 174°; C11-C12-C13-C14 167°; C12-C13-C14-C15 -164°; C8 on C9 equatorial; C13 on C12 axial; C3 on C24 equatorial | 1.14

O=C[C@@H]1[C@@H]([C@H](O)F)C[C@H]2CC[C@H](C[C@@H]3Cc4cnnnc4C3)S[C@@H]21

1: O1-C2-C3-C4 -22°; C3-C4-C5-O6 -55°; C4-C5-O6-H29 -32°; C11-C12-C13-C14 179°; C12-C13-C14-C15 -55°; C8 on C9 equatorial; C13 on C12 equatorial; C3 on C24 equatorial; hydrogen bond O6-H···O1 2.17 Å | 0.00
2: O1-C2-C3-C4 8°; C3-C4-C5-O6 54°; C4-C5-O6-H29 175°; C11-C12-C13-C14 178°; C12-C13-C14-C15 -57°; C8 on C9 equatorial; C13 on C12 equatorial; C3 on C24 equatorial | 0.21
3: O1-C2-C3-C4 9°; C3-C4-C5-O6 54°; C4-C5-O6-H29 175°; C11-C12-C13-C14 65°; C12-C13-C14-C15 -176°; C8 on C9 equatorial; C13 on C12 equatorial; C3 on C24 equatorial | 1.83
4: O1-C2-C3-C4 -20°; C3-C4-C5-O6 -55°; C4-C5-O6-H29 -32°; C11-C12-C13-C14 84°; C12-C13-C14-C15 54°; C8 on C9 equatorial; C13 on C12 equatorial; C3 on C24 equatorial; hydrogen bond O6-H···O1 2.16 Å | 2.31
5: O1-C2-C3-C4 9°; C3-C4-C5-O6 55°; C4-C5-O6-H29 174°; C11-C12-C13-C14 -68°; C12-C13-C14-C15 -168°; C8 on C9 equatorial; C13 on C12 equatorial; C3 on C24 equatorial | 2.43

O=C[C@@H]1[C@@H]2[C@@H](CC[C@@H]3CCCC[C@@H]32)C[C@@H]1/C=N\O

1: O1-C2-C3-C4 -112°; C14-C15-C16-N17 171°; C16-N17-O18-H41 177°; C3 on C4 equatorial; C14 on C5 axial; C9 on C8 equatorial; C12 on C13 axial; C7 on C8 axial; C4 on C13 equatorial | 0.00
2: O1-C2-C3-C4 -17°; C14-C15-C16-N17 -54°; C16-N17-O18-H41 -175°; C3 on C4 equatorial; C14 on C5 axial; C9 on C8 equatorial; C12 on C13 axial; C7 on C8 axial; C4 on C13 equatorial | 0.30
3: O1-C2-C3-C4 -3°; C14-C15-C16-N17 164°; C16-N17-O18-H41 -178° | 1.86
4: O1-C2-C3-C4 -25°; C14-C15-C16-N17 -67°; C16-N17-O18-H41 -175° | 3.02

O=C[C@@H]1[C@@H]2[C@@H](CC[C@@H]3CCCC[C@@H]32)C[C@H]1/C=N/O

1: O1-C2-C3-C4 114°; C14-C15-C16-N17 129°; C16-N17-O18-H41 -178°; C3 on C4 equatorial; C14 on C5 axial; C9 on C8 equatorial; C12 on C13 axial; C7 on C8 axial; C4 on C13 equatorial | 0.00
2: O1-C2-C3-C4 113°; C14-C15-C16-N17 -2°; C16-N17-O18-H41 179°; C3 on C4 equatorial; C14 on C5 axial; C9 on C8 equatorial; C12 on C13 axial; C7 on C8 axial; C4 on C13 equatorial | 0.28
3: O1-C2-C3-C4 -6°; C14-C15-C16-N17 -123°; C16-N17-O18-H41 -179°; C3 on C4 equatorial; C14 on C5 axial; C9 on C8 equatorial; C12 on C13 axial; C7 on C8 axial; C4 on C13 equatorial | 0.75
4: O1-C2-C3-C4 -120°; C14-C15-C16-N17 -118°; C16-N17-O18-H41 179°; C3 on C4 equatorial; C14 on C5 axial; C9 on C8 equatorial; C12 on C13 axial; C7 on C8 axial; C4 on C13 equatorial | 1.72
5: O1-C2-C3-C4 -114°; C14-C15-C16-N17 -123°; C16-N17-O18-H41 179° | 1.92

O=C[C@@H]1[C@H]2[C@@H](CC[C@@H]3CCCC[C@H]32)C[C@@H]1/C=N/O

1: O1-C2-C3-C4 74°; C14-C15-C16-N17 127°; C16-N17-O18-H41 179° | 0.00
2: O1-C2-C3-C4 59°; C14-C15-C16-N17 -130°; C16-N17-O18-H41 -177° | 0.24
3: O1-C2-C3-C4 -136°; C14-C15-C16-N17 2°; C16-N17-O18-H41 179° | 1.06
4: O1-C2-C3-C4 67°; C14-C15-C16-N17 9°; C16-N17-O18-H41 178° | 1.91
5: O1-C2-C3-C4 5°; C14-C15-C16-N17 -7°; C16-N17-O18-H41 180° | 2.65

O=C[C@@H]1[C@@H](CCO)C(Cl)(Cl)[C@@H]1SC(=O)O

1: O1-C2-C3-C4 -11°; C3-C4-C5-C6 -65°; C4-C5-C6-O7 -59°; C5-C6-O7-H23 83°; C8-C11-S12-C13 177°; hydrogen bond O7-H···O1 2.04 Å | 0.00
2: O1-C2-C3-C4 20°; C3-C4-C5-C6 174°; C4-C5-C6-O7 177°; C5-C6-O7-H23 177°; C8-C11-S12-C13 -173° | 3.06
3: O1-C2-C3-C4 162°; C3-C4-C5-C6 -74°; C4-C5-C6-O7 62°; C5-C6-O7-H23 177°; C8-C11-S12-C13 -65° | 3.72
4: O1-C2-C3-C4 -5°; C3-C4-C5-C6 -177°; C4-C5-C6-O7 -60°; C5-C6-O7-H23 -55°; C8-C11-S12-C13 179° | 3.74
5: O1-C2-C3-C4 27°; C3-C4-C5-C6 16°; C4-C5-C6-O7 -66°; C5-C6-O7-H23 -177°; C8-C11-S12-C13 -172° | 4.04